## Calculated vibrations (gas phase, harmonic)

### CN(C)c1cccc(C(=O)CC=O)c1, C11H13NO2

Harmonic vibrations (cm^-1): 32, 54, 58, 80, 121, 138, 152, 170, 202, 229, 287, 306, 351, 399, 438, 443, 473, 524, 538, 563, 612, 691, 698, 733, 806, 832, 883, 891, 909, 959, 989, 994, 1014, 1063, 1086, 1095, 1115, 1134, 1154, 1182, 1189, 1213, 1267, 1276, 1304, 1350, 1362, 1387, 1415, 1450, 1471, 1472, 1491, 1498, 1505, 1518, 1536, 1542, 1624, 1654, 1728, 1776, 2954, 2985, 2998, 3074, 3088, 3090, 3137, 3146, 3148, 3189, 3221, 3224, 3234
Zero-point energy: 138.5 kcal/mol
Entropy at 298.15 K (vibrations below 60 cm^-1 counted as 60): 494.5 J/(mol K)
Rotational constants (GHz): 0.970, 0.521, 0.352

### CN(C)c1cccc(C(=O)CCO)c1, C11H15NO2

Harmonic vibrations (cm^-1): 32, 51, 66, 106, 126, 159, 173, 176, 198, 250, 263, 287, 328, 411, 420, 443, 471, 515, 524, 540, 557, 625, 669, 697, 730, 788, 817, 884, 892, 915, 952, 978, 986, 1008, 1060, 1072, 1087, 1105, 1123, 1135, 1156, 1182, 1198, 1211, 1234, 1266, 1280, 1340, 1358, 1383, 1396, 1401, 1434, 1450, 1451, 1476, 1491, 1498, 1504, 1511, 1520, 1533, 1541, 1626, 1650, 1724, 2986, 2993, 3030, 3037, 3084, 3088, 3092, 3106, 3136, 3145, 3188, 3214, 3223, 3232, 3802
Zero-point energy: 154.1 kcal/mol
Entropy at 298.15 K (vibrations below 60 cm^-1 counted as 60): 494.2 J/(mol K)
Rotational constants (GHz): 1.548, 0.330, 0.278

### CN(C)c1cccc(C(=O)CCl)c1, C10H12ClNO

Harmonic vibrations (cm^-1): 28, 56, 72, 126, 134, 145, 174, 184, 211, 289, 307, 342, 414, 431, 469, 508, 539, 556, 580, 678, 694, 711, 776, 819, 840, 888, 906, 945, 982, 985, 1011, 1084, 1090, 1126, 1136, 1154, 1162, 1197, 1207, 1268, 1280, 1312, 1342, 1358, 1385, 1450, 1474, 1482, 1492, 1498, 1504, 1520, 1534, 1541, 1626, 1651, 1739, 2986, 2992, 3088, 3092, 3100, 3136, 3146, 3178, 3190, 3215, 3225, 3230
Zero-point energy: 127.2 kcal/mol
Entropy at 298.15 K (vibrations below 60 cm^-1 counted as 60): 476.1 J/(mol K)
Rotational constants (GHz): 1.446, 0.362, 0.312

### CN(C)c1cccc(C(=O)CO)c1, C10H13NO2

Harmonic vibrations (cm^-1): 39, 58, 111, 118, 124, 168, 172, 196, 259, 284, 316, 353, 408, 414, 458, 471, 520, 522, 555, 632, 671, 696, 768, 787, 840, 887, 898, 970, 985, 1007, 1025, 1064, 1087, 1121, 1136, 1142, 1156, 1190, 1202, 1253, 1266, 1274, 1326, 1342, 1358, 1387, 1449, 1456, 1480, 1493, 1498, 1500, 1507, 1520, 1534, 1542, 1626, 1652, 1736, 2987, 2995, 3015, 3049, 3088, 3092, 3137, 3146, 3190, 3211, 3224, 3232, 3704
Zero-point energy: 135.9 kcal/mol
Entropy at 298.15 K (vibrations below 60 cm^-1 counted as 60): 469.7 J/(mol K)
Rotational constants (GHz): 1.755, 0.420, 0.342

### CN(C)c1cccc(C(=O)CS)c1, C10H13NOS

Harmonic vibrations (cm^-1): 25, 56, 72, 106, 124, 148, 171, 190, 215, 244, 263, 285, 332, 416, 419, 468, 509, 512, 554, 627, 647, 696, 729, 770, 784, 847, 884, 891, 933, 958, 975, 986, 1007, 1066, 1087, 1124, 1134, 1156, 1178, 1183, 1201, 1231, 1272, 1324, 1341, 1358, 1387, 1450, 1461, 1476, 1491, 1498, 1505, 1519, 1533, 1542, 1626, 1651, 1742, 2683, 2986, 2994, 3056, 3090, 3095, 3105, 3137, 3146, 3189, 3214, 3224, 3234
Zero-point energy: 132.3 kcal/mol
Entropy at 298.15 K (vibrations below 60 cm^-1 counted as 60): 487.8 J/(mol K)
Rotational constants (GHz): 1.722, 0.316, 0.269

### CN(C)c1cccc(C(=O)Cc2ccccc2)c1, C16H17NO

Harmonic vibrations (cm^-1): 19, 23, 47, 56, 94, 122, 130, 157, 177, 198, 225, 291, 305, 309, 358, 399, 411, 432, 442, 468, 503, 520, 549, 580, 617, 634, 692, 699, 709, 732, 770, 800, 842, 847, 862, 876, 909, 929, 953, 987, 990, 994, 1007, 1013, 1018, 1051, 1072, 1085, 1102, 1114, 1134, 1155, 1171, 1177, 1188, 1202, 1210, 1220, 1272, 1297, 1297, 1335, 1349, 1357, 1368, 1382, 1448, 1471, 1477, 1488, 1489, 1497, 1503, 1518, 1532, 1534, 1540, 1625, 1631, 1652, 1654, 1733, 2983, 2989, 3056, 3081, 3089, 3111, 3133, 3143, 3162, 3177, 3186, 3187, 3196, 3207, 3219, 3224, 3240
Zero-point energy: 183.6 kcal/mol
Entropy at 298.15 K (vibrations below 60 cm^-1 counted as 60): 540.2 J/(mol K)
Rotational constants (GHz): 0.559, 0.328, 0.234